**Bond dissociation enthalpies, calculated (gas phase, 298.15 K, ±0.5 kcal/mol)**

**O=[N+]([O-])c1ccc(CO)cn1**

bond	radicals formed	bond dissociation enthalpy (kcal/mol)
C-N	O=[N+][O-] + OCc1cc[c]nc1	66.3
C-O	[CH2]c1ccc([N+](=O)[O-])nc1 + [OH] (hydroxyl radical)	80.7
C-H	O=[N+]([O-])c1ccc([CH]O)cn1 + [H] (hydrogen atom)	81.1
C-C	O=[N+]([O-])c1cc[c]cn1 + [CH2]O	100.7
O-H	[O]Cc1ccc([N+](=O)[O-])nc1 + [H] (hydrogen atom)	105.6
C-H	O=[N+]([O-])c1ccc(CO)[c]n1 + [H] (hydrogen atom)	107.9
C-H	O=[N+]([O-])c1c[c]c(CO)cn1 + [H] (hydrogen atom)	113.3
C-H	O=[N+]([O-])c1[c]cc(CO)cn1 + [H] (hydrogen atom)	115.1

**O=[N+]([O-])c1ccc(F)cn1**

bond	radicals formed	bond dissociation enthalpy (kcal/mol)
C-N	O=[N+][O-] + Fc1cc[c]nc1	66.6
C-H	O=[N+]([O-])c1ccc(F)[c]n1 + [H] (hydrogen atom)	110.0
C-H	O=[N+]([O-])c1[c]cc(F)cn1 + [H] (hydrogen atom)	115.2
C-H	O=[N+]([O-])c1c[c]c(F)cn1 + [H] (hydrogen atom)	115.8
C-F	O=[N+]([O-])c1cc[c]cn1 + [F] (fluorine atom)	125.8

**O=[N+]([O-])c1ccc(F)nc1**

bond	radicals formed	bond dissociation enthalpy (kcal/mol)
C-N	O=[N+][O-] + Fc1cc[c]cn1	72.5
C-H	O=[N+]([O-])c1[c]nc(F)cc1 + [H] (hydrogen atom)	110.9
C-H	O=[N+]([O-])c1c[c]c(F)nc1 + [H] (hydrogen atom)	115.8
C-H	O=[N+]([O-])c1[c]cc(F)nc1 + [H] (hydrogen atom)	116.1
C-F	O=[N+]([O-])c1cc[c]nc1 + [F] (fluorine atom)	126.6

**O=[N+]([O-])c1ccc(O)nc1**

bond	radicals formed	bond dissociation enthalpy (kcal/mol)
C-N	O=[N+][O-] + Oc1cc[c]cn1	74.1
O-H	[O]c1ccc([N+](=O)[O-])cn1 + [H] (hydrogen atom)	100.3
C-H	O=[N+]([O-])c1[c]nc(O)cc1 + [H] (hydrogen atom)	110.7
C-H	O=[N+]([O-])c1c[c]c(O)nc1 + [H] (hydrogen atom)	115.6
C-H	O=[N+]([O-])c1[c]cc(O)nc1 + [H] (hydrogen atom)	115.7
C-O	O=[N+]([O-])c1cc[c]nc1 + [OH] (hydroxyl radical)	116.9

**O=[N+]([O-])c1ccc(S)cn1**

bond	radicals formed	bond dissociation enthalpy (kcal/mol)
C-N	O=[N+][O-] + Sc1cc[c]nc1	67.1
S-H	O=[N+]([O-])c1ccc([S])cn1 + [H] (hydrogen atom)	82.7
C-S	O=[N+]([O-])c1cc[c]cn1 + [SH] (sulfanyl radical)	89.0
C-H	O=[N+]([O-])c1ccc(S)[c]n1 + [H] (hydrogen atom)	108.6
C-H	O=[N+]([O-])c1c[c]c(S)cn1 + [H] (hydrogen atom)	113.6
C-H	O=[N+]([O-])c1[c]cc(S)cn1 + [H] (hydrogen atom)	115.3

**O=[N+]([O-])c1ccc([N+](=O)[O-])nc1**

bond	radicals formed	bond dissociation enthalpy (kcal/mol)
C-N	O=[N+]([O-])c1cc[c]nc1 + O=[N+][O-]	64.4
C-N	O=[N+][O-] + O=[N+]([O-])c1cc[c]cn1	70.0
C-H	O=[N+]([O-])c1[c]nc([N+](=O)[O-])cc1 + [H] (hydrogen atom)	111.1
C-H	O=[N+]([O-])c1c[c]c([N+](=O)[O-])nc1 + [H] (hydrogen atom)	116.0
C-H	O=[N+]([O-])c1[c]cc([N+](=O)[O-])nc1 + [H] (hydrogen atom)	116.3

**OCc1ccc(Br)cn1**

bond	radicals formed	bond dissociation enthalpy (kcal/mol)
C-H	O[CH]c1ccc(Br)cn1 + [H] (hydrogen atom)	79.2
C-Br	OCc1cc[c]cn1 + [Br] (bromine atom)	82.1
C-O	[OH] (hydroxyl radical) + [CH2]c1ccc(Br)cn1	84.0
C-C	[CH2]O + Brc1cc[c]nc1	98.2
O-H	[O]Cc1ccc(Br)cn1 + [H] (hydrogen atom)	106.1
C-H	OCc1ccc(Br)[c]n1 + [H] (hydrogen atom)	109.7
C-H	OCc1[c]cc(Br)cn1 + [H] (hydrogen atom)	113.2
C-H	OCc1c[c]c(Br)cn1 + [H] (hydrogen atom)	113.7

**OCc1ccc(Br)nc1**

bond	radicals formed	bond dissociation enthalpy (kcal/mol)
C-Br	OCc1cc[c]nc1 + [Br] (bromine atom)	77.6
C-O	[OH] (hydroxyl radical) + [CH2]c1ccc(Br)nc1	81.3
C-H	O[CH]c1ccc(Br)nc1 + [H] (hydrogen atom)	82.8
C-C	[CH2]O + Brc1cc[c]cn1	100.5
O-H	[O]Cc1ccc(Br)nc1 + [H] (hydrogen atom)	105.6
C-H	OCc1[c]nc(Br)cc1 + [H] (hydrogen atom)	108.0
C-H	OCc1[c]cc(Br)nc1 + [H] (hydrogen atom)	113.0
C-H	OCc1c[c]c(Br)nc1 + [H] (hydrogen atom)	114.2